Calculated positions (Å), relaxed molecules. Atoms in no particular order

atom x y z
H1 -1.042 3.311 1.225
H2 0.671 2.801 0.753
O3 -0.098 -1.104 -3.509
H4 -1.936 2.187 -0.731
C5 0.007 -0.728 -0.206
C6 -0.330 -0.063 -1.510
H7 -2.007 -1.363 0.167
C8 -0.021 1.439 -1.529
C9 1.316 -0.732 0.277
C10 1.625 -1.343 1.485
C11 0.605 -1.944 2.203
H12 2.104 -0.266 -0.297
C13 -0.388 2.797 0.535
F14 0.897 -2.531 3.374
C15 -0.868 2.181 -0.544
N16 0.531 -0.677 -2.574
H17 -0.206 1.810 -2.541
H18 1.036 1.592 -1.309
H19 -1.372 -0.244 -1.779
H20 2.633 -1.360 1.872
H21 -1.465 -2.446 2.344
C22 -0.990 -1.354 0.537
C23 -0.702 -1.963 1.754

SMILES: C=CC[C@@H](N=O)c1ccc(F)cc1

---

atom x y z
C1 1.061 -0.926 -0.685
C2 -0.744 0.761 -0.134
O3 -2.586 1.734 -1.479
H4 2.079 -0.989 -1.075
H5 0.603 0.865 -1.789
C6 0.615 0.534 -0.749
C7 -0.027 1.034 2.211
H8 0.107 -1.575 -2.515
H9 -0.868 -1.834 -1.075
H10 1.118 -1.241 0.360
C11 0.794 1.545 2.930
H12 1.340 1.157 -0.221
H13 1.508 1.999 3.571
C14 0.150 -1.862 -1.463
H15 -2.004 0.692 1.609
C16 -1.721 1.277 -0.843
H17 -0.933 -0.683 1.445
C18 -0.996 0.400 1.315
H19 0.503 -2.890 -1.410

SMILES: C#CCC(=C=O)CCC